Distorted molecules, calculated positions (Å) and forces (eV/Å, ±0.009). Atoms in the order of the SMILES, hydrogens last

CS(=O)(=O)/C=C/C=C\C=C\c1ccncc1

Energy above the relaxed shape: 1.46 eV

atom x y z Fx Fy Fz
C1 3.37 0.73 -4.11 -0.02 -0.01 0.01
S2 3.65 0.80 -2.37 0.03 -0.05 -0.01
O3 3.36 -0.49 -1.82 0.00 0.03 -0.01
O4 4.93 1.41 -2.16 -0.02 0.00 0.00
C5 2.43 1.92 -1.80 -0.01 0.03 0.01
C6 1.43 1.48 -1.02 0.02 -0.03 -0.01
C7 0.42 2.35 -0.46 -0.03 0.03 0.02
C8 -0.60 1.94 0.33 0.02 0.04 -0.03
C9 -0.86 0.59 0.75 0.00 0.01 0.00
C10 -1.92 0.28 1.53 0.11 -0.04 -0.06
C11 -2.27 -1.06 2.01 0.38 0.87 -0.42
C12 -1.52 -2.21 1.73 0.11 -0.03 -0.07
C13 -1.95 -3.43 2.23 1.20 -1.01 -0.60
N14 -3.04 -3.59 2.99 3.14 -2.31 -1.67
C15 -3.57 -2.46 3.13 -9.99 -1.81 6.97
C16 -3.41 -1.23 2.80 2.49 3.95 -2.38
H17 2.38 0.31 -4.30 0.00 0.00 0.00
H18 3.47 1.73 -4.53 0.00 0.01 -0.01
H19 4.14 0.08 -4.51 0.01 0.00 0.00
H20 2.58 2.96 -2.07 -0.01 -0.01 0.00
H21 1.40 0.42 -0.80 0.00 0.01 0.00
H22 0.49 3.41 -0.70 0.00 -0.02 0.01
H23 -1.30 2.69 0.68 0.01 -0.01 0.00
H24 -0.19 -0.19 0.43 0.00 0.00 0.00
H25 -2.58 1.08 1.84 0.00 0.00 0.00
H26 -0.63 -2.17 1.13 -0.03 -0.01 0.02
H27 -1.38 -4.32 2.02 0.09 0.04 -0.07
H28 -4.63 -2.63 3.87 2.64 0.70 -1.88
H29 -4.02 -0.37 3.05 -0.14 -0.40 0.17

C[Si](C)(C)/C=C(/F)C1CC1

Energy above the relaxed shape: 0.50 eV

atom x y z Fx Fy Fz
C1 1.17 -1.58 0.48 -0.90 0.23 0.29
Si2 -0.27 -1.13 -0.66 0.84 1.04 0.40
C3 0.42 -0.49 -2.28 -1.82 2.85 -0.21
C4 -1.28 -2.59 -1.03 2.00 -1.73 0.50
C5 -1.44 0.09 0.15 0.05 0.06 -0.12
C6 -1.17 1.03 1.07 -2.72 -0.71 -1.19
F7 -2.29 1.67 1.60 0.83 -0.09 -0.01
C8 0.05 1.54 1.60 0.23 0.58 1.26
C9 0.41 2.98 1.35 -1.28 -0.15 -2.35
C10 1.20 1.85 0.75 1.65 0.22 -0.06
H11 1.84 -0.75 0.68 -0.01 0.18 -0.01
H12 0.77 -1.92 1.45 0.22 0.05 -0.32
H13 1.74 -2.37 0.04 0.28 -0.53 -0.18
H14 1.06 0.43 -2.15 -0.44 -1.12 -0.12
H15 0.95 -1.25 -2.79 0.84 -0.92 -0.74
H16 -0.44 -0.12 -2.98 1.35 -0.77 1.12
H17 -2.09 -2.41 -1.65 -1.66 0.42 -1.48
H18 -1.65 -3.06 -0.15 -0.50 -0.17 1.02
H19 -0.65 -3.39 -1.46 -0.29 0.52 -0.18
H20 -2.51 -0.03 -0.12 0.65 0.17 0.38
H21 0.25 1.22 2.59 0.22 -0.30 0.65
H22 -0.27 3.54 0.66 0.74 -0.60 0.73
H23 0.81 3.57 2.12 0.54 0.51 1.08
H24 2.21 1.65 1.16 -0.79 0.14 -0.30
H25 1.11 1.66 -0.30 -0.03 0.10 -0.16

CC(=O)N[C@@H]1O[C@@H]1N(C)C

Energy above the relaxed shape: 1.62 eV

atom x y z Fx Fy Fz
C1 2.60 2.28 -0.67 -2.19 2.28 0.10
C2 2.16 1.65 0.59 -3.99 -3.74 -2.54
O3 2.59 1.69 1.68 1.16 0.81 1.66
N4 1.04 0.69 0.28 3.21 2.38 2.34
C5 0.60 -0.22 1.21 -0.36 1.96 4.49
O6 0.68 -1.60 1.01 1.63 -1.15 -0.41
C7 -0.57 -1.01 0.95 -2.44 -1.38 -1.04
N8 -1.17 -0.93 -0.39 2.46 0.31 1.80
C9 -2.24 -0.03 -0.28 -4.02 -0.05 -1.23
C10 -1.56 -2.23 -0.88 2.87 -1.00 2.26
H11 1.80 2.67 -1.39 0.79 -0.94 1.19
H12 3.11 3.14 -0.34 1.06 1.25 0.03
H13 3.25 1.65 -1.17 1.41 -1.44 -1.12
H14 0.70 0.64 -0.62 -0.80 -0.28 -2.06
H15 0.78 0.15 2.38 -0.20 -1.02 -3.36
H16 -1.28 -1.46 1.69 0.46 0.84 -0.20
H17 -3.13 -0.49 0.32 1.26 0.85 -0.43
H18 -2.03 0.99 0.10 0.27 -0.73 -0.24
H19 -2.69 0.02 -1.33 0.39 0.56 1.17
H20 -2.30 -2.68 -0.20 -0.04 -0.17 -0.31
H21 -0.56 -2.84 -0.85 -2.08 0.77 -0.21
H22 -1.89 -2.11 -1.85 -0.82 -0.13 -1.87